# Isomers, calculated (isolated molecules, 298.15 K, ±0.2 kcal/mol)

## C7H10O4

isomer,enthalpy above the lowest of these (kcal/mol)
O=C(C[C@@H]1CO1)OC[C@H]1CO1,0.0
O=C(C[C@@H]1CO1)OC[C@@H]1CO1,0.1

## C6H8F2OS

isomer,enthalpy above the lowest of these (kcal/mol)
O=C1[C@@H](S)CC[C@@H]1C(F)F,0.0
O=C1[C@H](C(F)F)CC[C@@H]1S,0.2

## C11H12ClNO

isomer,enthalpy above the lowest of these (kcal/mol)
CC(=O)N/C=C/Cc1ccc(Cl)cc1,0.5
CC(=O)N/C=C\Cc1ccc(Cl)cc1,0.0